Conformers, computed (gas phase, atoms numbered as in the SMILES, hydrogens last, from a machine-learned potential, ±0.4 kJ/mol)

CC(C)[C@@H]1O[C@@H](CN2CCCN2)N[C@@H]2C[C@H](F)N[C@H]21

{"conformer": "1", "shape": "C1-C2-C4-O5 -61°; O5-C6-C7-N8 72°; C6-C7-N8-C9 -78°", "relative_energy_kj_per_mol": 0.00}
{"conformer": "2", "shape": "C1-C2-C4-O5 -166°; O5-C6-C7-N8 -35°; C6-C7-N8-C9 -61°; C2 on C4 equatorial; C7 on C6 axial; C15 on C14 equatorial; N18 on C19 equatorial", "relative_energy_kj_per_mol": 2.85}
{"conformer": "3", "shape": "C1-C2-C4-O5 -66°; O5-C6-C7-N8 -165°; C6-C7-N8-C9 -84°; C2 on C4 equatorial; C7 on C6 axial; C15 on C14 equatorial; N18 on C19 equatorial", "relative_energy_kj_per_mol": 4.99}
{"conformer": "4", "shape": "C1-C2-C4-O5 -168°; O5-C6-C7-N8 -150°; C6-C7-N8-C9 -172°; C2 on C4 equatorial; C7 on C6 axial; C15 on C14 equatorial; N18 on C19 equatorial", "relative_energy_kj_per_mol": 7.47}

Sc1ncccc1-c1cccs1

{"conformer": "1", "shape": "H13-S1-C2-N3 3°; C6-C7-C8-C9 133°", "relative_energy_kj_per_mol": 0.00}
{"conformer": "2", "shape": "H13-S1-C2-N3 175°; C6-C7-C8-C9 121°", "relative_energy_kj_per_mol": 5.39}

CC(=O)O/C=C/c1ccc(N)cc1

{"conformer": "1", "shape": "C1-C2-O4-C5 178°; C2-O4-C5-C6 -179°; C5-C6-C7-C8 9°; C9-C10-N11-H21 -27°", "relative_energy_kj_per_mol": 0.00}
{"conformer": "2", "shape": "C1-C2-O4-C5 180°; C2-O4-C5-C6 -6°; C5-C6-C7-C8 -158°; C9-C10-N11-H21 156°", "relative_energy_kj_per_mol": 15.43}
{"conformer": "3", "shape": "C1-C2-O4-C5 5°; C2-O4-C5-C6 -142°; C5-C6-C7-C8 17°; C9-C10-N11-H21 157°", "relative_energy_kj_per_mol": 26.99}

CC(=O)O/C=C\c1ccc(N)cc1

{"conformer": "1", "shape": "C1-C2-O4-C5 -180°; C2-O4-C5-C6 179°; C5-C6-C7-C8 -180°; C9-C10-N11-H21 26°", "relative_energy_kj_per_mol": 0.00}
{"conformer": "2", "shape": "C1-C2-O4-C5 -179°; C2-O4-C5-C6 -177°; C5-C6-C7-C8 179°; C9-C10-N11-H21 -157°", "relative_energy_kj_per_mol": 0.05}

C#CC(=C=O)CCOC

{"conformer": "1", "shape": "C2-C3-C6-C7 -73°; C3-C6-C7-O8 -68°; C6-C7-O8-C9 174°", "relative_energy_kj_per_mol": 0.00}
{"conformer": "2", "shape": "C2-C3-C6-C7 79°; C3-C6-C7-O8 67°; C6-C7-O8-C9 -176°", "relative_energy_kj_per_mol": 0.03}
{"conformer": "3", "shape": "C2-C3-C6-C7 66°; C3-C6-C7-O8 -175°; C6-C7-O8-C9 179°", "relative_energy_kj_per_mol": 1.74}
{"conformer": "4", "shape": "C2-C3-C6-C7 71°; C3-C6-C7-O8 62°; C6-C7-O8-C9 76°", "relative_energy_kj_per_mol": 6.63}
{"conformer": "5", "shape": "C2-C3-C6-C7 68°; C3-C6-C7-O8 -175°; C6-C7-O8-C9 83°", "relative_energy_kj_per_mol": 6.89}

CC(=O)N[C@@H]1CSCC[C@@H]([C@@H](O)C2([N+](=O)[O-])CC2)C1

{"conformer": "1", "shape": "C1-C2-N4-C5 -178°; C2-N4-C5-C6 -157°; C9-C10-C11-O12 77°; C10-C11-O12-H33 -146°; C10-C11-C13-N14 65°", "relative_energy_kj_per_mol": 0.00}
{"conformer": "2", "shape": "C1-C2-N4-C5 179°; C2-N4-C5-C6 -169°; C9-C10-C11-O12 -179°; C10-C11-O12-H33 -90°; C10-C11-C13-N14 83°; hydrogen bond O12-H···O3 1.84 Å", "relative_energy_kj_per_mol": 5.28}
{"conformer": "3", "shape": "C1-C2-N4-C5 -178°; C2-N4-C5-C6 72°; C9-C10-C11-O12 -172°; C10-C11-O12-H33 35°; C10-C11-C13-N14 -57°; hydrogen bond O12-H···O3 1.99 Å", "relative_energy_kj_per_mol": 6.54}
{"conformer": "4", "shape": "C1-C2-N4-C5 -176°; C2-N4-C5-C6 -70°; C9-C10-C11-O12 -165°; C10-C11-O12-H33 -156°; C10-C11-C13-N14 87°; hydrogen bond N4-H···O12 2.25 Å", "relative_energy_kj_per_mol": 10.52}
{"conformer": "5", "shape": "C1-C2-N4-C5 173°; C2-N4-C5-C6 -73°; C9-C10-C11-O12 -179°; C10-C11-O12-H33 68°; C10-C11-C13-N14 -59°; hydrogen bond O12-H···O15 2.14 Å", "relative_energy_kj_per_mol": 13.29}